Calculated reaction enthalpies from bond strengths (gas phase, 298.15 K, bond dissociation enthalpies in kcal/mol, ±0.5 kcal/mol):

CC(=O)CC(O)CCN + hydrogen peroxide, OO → NCCC(O)CC(=O)CO + water, O: ΔH -62.9 kcal/mol
  broken: C-H in CC(=O)CC(O)CCN 98.0, O-O in hydrogen peroxide, OO 50.1
  formed: C-O in NCCC(O)CC(=O)CO 92.4, H-O in water, O 118.6